Proton affinities, computed (isolated molecules, 298.15 K, machine-learned potential, ±2 kJ/mol)

NC1CCN(C2CC2)CC1:

| ion formed | atom | proton affinity (kJ/mol) |
| --- | --- | --- |
| NC1CC[NH+](C2CC2)CC1 | N | 981 |

NC1CCN(Cc2ccccc2)CC1:

| ion formed | atom | proton affinity (kJ/mol) |
| --- | --- | --- |
| NC1CC[NH+](Cc2ccccc2)CC1 | N | 994 |

NC1CCN(F)CC1:

| ion formed | atom | proton affinity (kJ/mol) |
| --- | --- | --- |
| [NH3+]C1CCN(F)CC1 | N | 906 |
| NC1CC[NH+](F)CC1 | N | 903 |

NC1CCN(N)CC1:

| ion formed | atom | proton affinity (kJ/mol) |
| --- | --- | --- |
| NC1CC[NH+](N)CC1 | N | 959 |
| NC1CCN([NH3+])CC1 | N | 944 |